Computed electron affinities of radicals (isolated molecules, 298.15 K, from a machine-learned potential, ±1.8 kJ/mol)

{"radical": "[S]c1cn[nH]c1", "anion": "[S-]c1cn[nH]c1", "electron_affinity_kj_per_mol": 200.7}
{"radical": "SC1=C[N]N=C1", "anion": "Sc1cn[n-]c1", "electron_affinity_kj_per_mol": 284.9}
{"radical": "[S]c1cn[nH]n1", "anion": "[S-]c1cn[nH]n1", "electron_affinity_kj_per_mol": 241.4}
{"radical": "[S]c1cnncn1", "anion": "[S-]c1cnncn1", "electron_affinity_kj_per_mol": 341.1}
{"radical": "[S]c1nc[nH]n1", "anion": "[S-]c1nc[nH]n1", "electron_affinity_kj_per_mol": 233.2}
{"radical": "SC1=N[N]C=N1", "anion": "Sc1nc[n-]n1", "electron_affinity_kj_per_mol": 313.5}